Reaction thermochemistry (calculated, gas phase, 298.15 K, ±0.03 eV):

| reaction | type | heat of reaction (eV) |
| --- | --- | --- |
| CC#CC1CCC1c1ccco1 + ClCl -> CC#CC1CCC1c1cc(Cl)co1 + Cl | chlorination of the aromatic ring | -1.141 |
| CC#CC1CCC1c1ccco1 + O[N+](=O)[O-] -> CC#CC1CCC1c1cc([N+](=O)[O-])co1 + O | nitration of the aromatic ring with nitric acid | -1.209 |
| CC#CC1CCC1c1ccco1 + ClCl -> CC#CC1CCC1(Cl)c1ccco1 + Cl | chlorination of a saturated carbon | -1.268 |
| CC#CC1CCC1c1ccco1 + C -> C#CC + CC1CCC1c1ccco1 | exchange of groups with methane | 0.281 |
| CC(=O)C1CCC1C(=O)O + ClCl -> CC(=O)C1CC(Cl)C1C(=O)O + Cl | chlorination of a saturated carbon | -1.317 |
| CC(=O)C1CCC1C(=O)O + NO -> CC(=NO)C1CCC1C(=O)O + O | oxime formation | -0.489 |
| CC(=O)C1CCC1C(=O)O + CO -> COC(C)(O)C1CCC1C(=O)O | addition of methanol to the carbonyl group | -0.409 |
| CC(=O)C1CCC1C(=O)O + [H][H] -> CCC(CC(C)=O)C(=O)O | opening of the four-membered ring with hydrogen | -1.457 |
| CC(=O)C1CCC1CF + ClCl -> CC(=O)C1(Cl)CCC1CF + Cl | chlorination of a saturated carbon | -1.284 |
| CC(=O)C1CCC1CF + C -> CC1CCC1CF + CC=O | exchange of groups with methane | 0.439 |
| CC(=O)C1CCC1CF + [H][H] -> CCC(CF)CC(C)=O | opening of the four-membered ring with hydrogen | -1.409 |
| CC(=O)C1CCC1CF + CN -> CN=C(C)C1CCC1CF + O | imine formation with methylamine | -0.026 |
| CC(=O)C1CCC1N + CN -> CN=C(C)C1CCC1N + O | imine formation with methylamine | 0.000 |
| CC(=O)C1CCC1N + C -> CC + NC1CCC1C=O | exchange of groups with methane | 0.485 |
| CC(=O)C1CCC1N + [H][H] -> CC(=O)C(C)C(C)N | opening of the four-membered ring with hydrogen | -1.442 |
| CC(=O)C1CCC1N + CO -> COC(C)(O)C1CCC1N | addition of methanol to the carbonyl group | -0.473 |
| CC(=O)C1CCC1[Si](C)(C)C + ClCl -> CC(=O)C1CCC1[Si](C)(C)CCl + Cl | chlorination of a saturated carbon | -1.159 |
| CC(=O)C1CCC1[Si](C)(C)C + CO -> COC(C)(O)C1CCC1[Si](C)(C)C | addition of methanol to the carbonyl group | -0.382 |
| CC(=O)C1CCC1[Si](C)(C)C + CN -> CN=C(C)C1CCC1[Si](C)(C)C + O | imine formation with methylamine | -0.017 |
| CC(=O)C1CCC1[Si](C)(C)C + C -> CC1CCC1[Si](C)(C)C + CC=O | exchange of groups with methane | 0.431 |
| CC(=O)CC1CCC1 + CO -> COC(C)(O)CC1CCC1 | addition of methanol to the carbonyl group | -0.351 |
| CC(=O)CC1CCC1 + [H][H] -> CC(O)CC1CCC1 | hydrogenation of the C=O bond | -0.556 |
| CC(=O)CC1CCC1 + [H][H] -> CCCCCC(C)=O | opening of the four-membered ring with hydrogen | -1.476 |
| CC(=O)CC1CCC1 + ClCl -> CC(=O)CC1CC(Cl)C1 + Cl | chlorination of a saturated carbon | -1.407 |
| CC(=O)CC1CCC1S(C)=O + CN -> CN=C(C)CC1CCC1S(C)=O + O | imine formation with methylamine | -0.053 |
| CC(=O)CC1CCC1S(C)=O + ClCl -> CC(=O)CC1(Cl)CCC1S(C)=O + Cl | chlorination of a saturated carbon | -1.323 |
| CC(=O)CC1CCC1S(C)=O + [H][H] -> CCC(CC(C)=O)CS(C)=O | opening of the four-membered ring with hydrogen | -1.386 |
| CC(=O)CC1CCC1S(C)=O + C -> CC=O + CCC1CCC1S(C)=O | exchange of groups with methane | 0.429 |
| CC(=O)NC1CCC1 + ClCl -> CC(=O)NC1(Cl)CCC1 + Cl | chlorination of a saturated carbon | -1.369 |
| CC(=O)NC1CCC1 + [H][H] -> CCCCNC(C)=O | opening of the four-membered ring with hydrogen | -1.426 |
| CC(=O)NC1CCC1 + C -> CC + O=CNC1CCC1 | exchange of groups with methane | 0.376 |
| CC(=O)NC1CCC1 + O -> CC(=O)O + NC1CCC1 | hydrolysis of the C(=O)-N bond | 0.226 |